# Conformers (computed, isolated molecules, atoms numbered as in the SMILES, hydrogens last, ±0.4 kJ/mol)

## CC(=O)OC/C=C/CN

| conformer | shape | ΔE (kJ/mol) |
| --- | --- | --- |
| 1 | C1-C2-O4-C5 -179°; C2-O4-C5-C6 79°; O4-C5-C6-C7 115°; C6-C7-C8-N9 3°; C7-C8-N9-H19 58° | 0.00 |
| 2 | C1-C2-O4-C5 -179°; C2-O4-C5-C6 79°; O4-C5-C6-C7 116°; C6-C7-C8-N9 126°; C7-C8-N9-H19 -67° | 0.34 |
| 3 | C1-C2-O4-C5 -179°; C2-O4-C5-C6 79°; O4-C5-C6-C7 115°; C6-C7-C8-N9 -122°; C7-C8-N9-H19 -175° | 0.54 |
| 4 | C1-C2-O4-C5 179°; C2-O4-C5-C6 -178°; O4-C5-C6-C7 -123°; C6-C7-C8-N9 123°; C7-C8-N9-H19 -67° | 1.85 |
| 5 | C1-C2-O4-C5 -180°; C2-O4-C5-C6 180°; O4-C5-C6-C7 121°; C6-C7-C8-N9 117°; C7-C8-N9-H19 -53° | 1.92 |

## CC(=O)OCO/C=C/OC(F)(F)F

| conformer | shape | ΔE (kJ/mol) |
| --- | --- | --- |
| 1 | C1-C2-O4-C5 178°; C2-O4-C5-O6 -97°; O4-C5-O6-C7 80°; C5-O6-C7-C8 -161°; C7-C8-O9-C10 123° | 0.00 |
| 2 | C1-C2-O4-C5 -176°; C2-O4-C5-O6 85°; O4-C5-O6-C7 67°; C5-O6-C7-C8 -167°; C7-C8-O9-C10 122° | 1.62 |
| 3 | C1-C2-O4-C5 178°; C2-O4-C5-O6 -173°; O4-C5-O6-C7 -72°; C5-O6-C7-C8 8°; C7-C8-O9-C10 -127° | 3.11 |

## CC(=O)OCO/C=C\OC(F)(F)F

| conformer | shape | ΔE (kJ/mol) |
| --- | --- | --- |
| 1 | C1-C2-O4-C5 -178°; C2-O4-C5-O6 95°; O4-C5-O6-C7 -84°; C5-O6-C7-C8 167°; C7-C8-O9-C10 -154° | 0.00 |
| 2 | C1-C2-O4-C5 179°; C2-O4-C5-O6 -96°; O4-C5-O6-C7 84°; C5-O6-C7-C8 -170°; C7-C8-O9-C10 -175° | 0.17 |
| 3 | C1-C2-O4-C5 -176°; C2-O4-C5-O6 85°; O4-C5-O6-C7 69°; C5-O6-C7-C8 -172°; C7-C8-O9-C10 171° | 3.61 |
| 4 | C1-C2-O4-C5 -177°; C2-O4-C5-O6 82°; O4-C5-O6-C7 67°; C5-O6-C7-C8 3°; C7-C8-O9-C10 -134° | 3.61 |
| 5 | C1-C2-O4-C5 -180°; C2-O4-C5-O6 179°; O4-C5-O6-C7 -71°; C5-O6-C7-C8 -174°; C7-C8-O9-C10 179° | 7.40 |

## CC(=O)OC/C=C/c1cccc(C#N)c1

| conformer | shape | ΔE (kJ/mol) |
| --- | --- | --- |
| 1 | C1-C2-O4-C5 -180°; C2-O4-C5-C6 -78°; O4-C5-C6-C7 -115°; C6-C7-C8-C9 12° | 0.00 |
| 2 | C1-C2-O4-C5 180°; C2-O4-C5-C6 78°; O4-C5-C6-C7 115°; C6-C7-C8-C9 -3° | 0.01 |
| 3 | C1-C2-O4-C5 175°; C2-O4-C5-C6 -83°; O4-C5-C6-C7 109°; C6-C7-C8-C9 162° | 0.33 |
| 4 | C1-C2-O4-C5 -177°; C2-O4-C5-C6 83°; O4-C5-C6-C7 -110°; C6-C7-C8-C9 21° | 1.23 |
| 5 | C1-C2-O4-C5 179°; C2-O4-C5-C6 177°; O4-C5-C6-C7 -1°; C6-C7-C8-C9 -10° | 2.41 |